## Calculated isomers (isolated molecules, 298.15 K)

### C11H13NO (±0.01 eV)

isomer: relative enthalpy (eV)
CC(=O)N[C@H]1C[C@@H]1c1ccccc1: 0.000
CC(=O)N[C@H]1C[C@H]1c1ccccc1: 0.009

### C13H19N3O5 (±0.013 eV)

C#CN1C[C@]2(CCO)[C@@H](C(=O)O)[C@H](NO)[C@H]3CNCO[C@@]312: 0.076
C#CN1C[C@]2(CCO)[C@@H](C(=O)O)[C@H](NO)[C@H]3CNCO[C@]312: 3.040
C#CN1C[C@]2(CCO)[C@H](C(=O)O)[C@H](NO)[C@@H]3CNCO[C@@]312: 0.000
C#CN1C[C@]2(CCO)[C@H](C(=O)O)[C@H](NO)[C@H]3CNCO[C@@]312: 0.152

### C9H12NP (±0.009 eV)

CP(C)/C=C/c1ccncc1: 0.000
CP(C)/C=C\c1ccncc1: 0.093

### C9H15N (±0.009 eV)

C=CC/C=C\C(=C)N(C)C: 0.050
C=CC/C=C/C(=C)N(C)C: 0.000

### C5H6ClNO (±0.008 eV)

C=C[C@H]1NC(=O)[C@H]1Cl: 0.021
C=C[C@H]1NC(=O)[C@@H]1Cl: 0.000

### C8H10O3 (±0.009 eV)

CC(=O)[C@H]1CC[C@@H](C=O)C1=O: 0.029
CC(=O)[C@H]1CC[C@H](C=O)C1=O: 0.000

### C7H11FO2 (±0.009 eV)

CC#C[C@H](O)[C@H](O)CCF: 0.024
CC#C[C@H](O)[C@@H](O)CCF: 0.000

### C17H22N2O3S (±0.04 eV)

O=S(=O)(N[C@H]1CC[C@@H](CO)CCN1)c1ccc2ccccc2c1: 0.000
CC(=O)[C@H]1OCC[C@@]2(C(=O)Cc3ccncn3)CCCCS[C@@H]12: 0.255